**Conformers, calculated (gas phase, atoms numbered as in the SMILES, hydrogens last, from a machine-learned potential, ±0.4 kJ/mol)**

CN(c1cccnn1)[C@@H]1CCCCC[C@@H]2CCCC[C@@H]21:

conformer: shape, relative energy (kJ/mol)
1: C1-N2-C3-C4 -13°; C1-N2-C9-C10 48°; C14 on C15 axial; C9 on C20 equatorial, 0.0
2: C1-N2-C3-C4 170°; C1-N2-C9-C10 46°; C14 on C15 axial; C9 on C20 equatorial, 3.7
3: C1-N2-C3-C4 -7°; C1-N2-C9-C10 40°; C14 on C15 axial; C9 on C20 equatorial, 7.4
4: C1-N2-C3-C4 176°; C1-N2-C9-C10 39°; C14 on C15 axial; C9 on C20 equatorial, 11.6

CN(c1cccnn1)[C@@H]1CCCCC[C@H]2CCCC[C@@H]21:

1: C1-N2-C3-C4 -4°; C1-N2-C9-C10 38°; C14 on C15 equatorial; C9 on C20 equatorial, 0.0
2: C1-N2-C3-C4 176°; C1-N2-C9-C10 33°; C14 on C15 equatorial; C9 on C20 equatorial, 5.8
3: C1-N2-C3-C4 9°; C1-N2-C9-C10 -141°; C14 on C15 equatorial; C9 on C20 equatorial, 18.1
4: C1-N2-C3-C4 179°; C1-N2-C9-C10 57°; C14 on C15 equatorial; C9 on C20 equatorial, 20.9
5: C1-N2-C3-C4 -1°; C1-N2-C9-C10 -108°; C14 on C15 equatorial; C9 on C20 equatorial, 23.8

Oc1ccc(-c2ccccc2)nn1:

1: H14-O1-C2-C3 -179°; C4-C5-C6-C7 -30°, 0.0
2: H14-O1-C2-C3 0°; C4-C5-C6-C7 149°, 25.5

C1CC(C[C@@]23CCCC[C@]2(CCC[C@@H]2C[C@H]4SCC[C@@H]4S2)N3)C1:

1: C2-C3-C4-C5 171°; C3-C4-C5-C6 61°; C9-C10-C11-C12 62°; C10-C11-C12-C13 63°; C11-C12-C13-C14 -80°, 0.0
2: C2-C3-C4-C5 180°; C3-C4-C5-C6 -76°; C9-C10-C11-C12 -55°; C10-C11-C12-C13 -62°; C11-C12-C13-C14 178°, 0.3
3: C2-C3-C4-C5 177°; C3-C4-C5-C6 68°; C9-C10-C11-C12 87°; C10-C11-C12-C13 -54°; C11-C12-C13-C14 173°, 3.6
4: C2-C3-C4-C5 161°; C3-C4-C5-C6 46°; C9-C10-C11-C12 -56°; C10-C11-C12-C13 -67°; C11-C12-C13-C14 86°, 7.2
5: C2-C3-C4-C5 -63°; C3-C4-C5-C6 117°; C9-C10-C11-C12 -61°; C10-C11-C12-C13 -177°; C11-C12-C13-C14 178°, 7.9

O=S(=O)(NCCO)[C@@H]1CC[C@H](C(F)F)C1:

1: O1-S2-N4-C5 -2°; S2-N4-C5-C6 -155°; N4-C5-C6-O7 66°; C5-C6-O7-H21 -71°; O1-S2-C8-C9 180°, 0.0
2: O1-S2-N4-C5 -17°; S2-N4-C5-C6 89°; N4-C5-C6-O7 56°; C5-C6-O7-H21 78°; O1-S2-C8-C9 -59°, 1.2
3: O1-S2-N4-C5 37°; S2-N4-C5-C6 59°; N4-C5-C6-O7 47°; C5-C6-O7-H21 -89°; O1-S2-C8-C9 169°; hydrogen bond O7-H···O3 2.27 Å, 1.7
4: O1-S2-N4-C5 63°; S2-N4-C5-C6 -62°; N4-C5-C6-O7 80°; C5-C6-O7-H21 -80°; O1-S2-C8-C9 -176°; hydrogen bond O7-H···O1 1.92 Å, 3.7
5: O1-S2-N4-C5 0°; S2-N4-C5-C6 89°; N4-C5-C6-O7 56°; C5-C6-O7-H21 80°; O1-S2-C8-C9 51°, 4.5

CC(=O)N/C=C\Cl:

1: C1-C2-N4-C5 -179°; C2-N4-C5-C6 179°, 0.0
2: C1-C2-N4-C5 0°; C2-N4-C5-C6 -180°, 9.3